**Enthalpies of isomers, calculated (isolated molecules, 298.15 K, ±0.01 eV)**

**C7H11ClO2**

| isomer | relative enthalpy (eV) |
| --- | --- |
| O=C1[C@@H](CCO)CC[C@H]1Cl | 0.014 |
| O=C1[C@@H](CCO)CC[C@@H]1Cl | 0.000 |

**C10H13N**

| isomer | relative enthalpy (eV) |
| --- | --- |
| CCC/C=C\c1ccncc1 | 0.086 |
| CCC/C=C/c1ccncc1 | 0.000 |

**C14H20ClN3O2S**

| isomer | relative enthalpy (eV) |
| --- | --- |
| C=Cc1ccc([C@@](O)(Cl)CN[C@H]2SNC[C@H]2CO)c(N)c1 | 0.068 |
| C=Cc1ccc([C@@](O)(Cl)CN[C@@H]2SNC[C@@H]2CO)c(N)c1 | 0.037 |
| C=Cc1ccc([C@@](O)(Cl)CN[C@@H]2SNC[C@H]2CO)c(N)c1 | 0.027 |
| C=Cc1ccc([C@@](O)(Cl)CN[C@H]2SNC[C@@H]2CO)c(N)c1 | 0.000 |

**C9H16O3S**

| isomer | relative enthalpy (eV) |
| --- | --- |
| C=CCCC(=O)O[C@@H](C)C[S@@](C)=O | 0.022 |
| C=CCCC(=O)O[C@@H](C)C[S@](C)=O | 0.000 |